**Computed electron affinities of radicals (gas phase, 298.15 K, ±2 kJ/mol)**

| radical | anion | electron affinity (kJ/mol) |
| --- | --- | --- |
| C=Cc1ccc2ccc(C[NH])cc2n1 | C=Cc1ccc2ccc(C[NH-])cc2n1 | 127.1 |
| C=Cc1ccc2ccc([NH])cc2n1 | C=Cc1ccc2ccc([NH-])cc2n1 | 206.4 |
| [CH2]C(=O)Nc1ccc2ccc(C=C)cc2n1 | C=Cc1ccc2ccc(NC([CH2-])=O)nc2c1 | 215.6 |
| C=Cc1ccc2ccc(C[O])nc2c1 | C=Cc1ccc2ccc(C[O-])nc2c1 | 224.7 |
| C=Cc1ccc2ccc(C[O])cc2n1 | C=Cc1ccc2ccc(C[O-])cc2n1 | 225.3 |
| C=Cc1ccc2ccc([NH])nc2c1 | C=Cc1ccc2ccc([NH-])nc2c1 | 233.2 |
| C=Cc1ccc2ccc([N]C(C)=O)nc2c1 | C=Cc1ccc2ccc([N-]C(C)=O)nc2c1 | 299.6 |